**Bond dissociation enthalpies (calculated, gas phase, 298.15 K, some bonds left out, from a machine-learned potential, ±2 kJ/mol)**

**CSC(=O)CCC(=O)OC(F)(F)F**

| bond | radicals formed | bond dissociation enthalpy (kJ/mol) |
| --- | --- | --- |
| C-F | CSC(=O)CCC(=O)O[C](F)F + [F] | 532 |
| C-O | CSC(=O)CC[C]=O + [O]C(F)(F)F | 436 |
| C-O | CSC(=O)CCC([O])=O + F[C](F)F | 417 |
| C-H | [CH2]SC(=O)CCC(=O)OC(F)(F)F + [H] | 402 |
| C-H | CSC(=O)C[CH]C(=O)OC(F)(F)F + [H] | 399 |
| C-C | [CH2]CC(=O)SC + O=[C]OC(F)(F)F | 397 |
| C-H | CSC(=O)[CH]CC(=O)OC(F)(F)F + [H] | 395 |
| C-C | CS[C]=O + [CH2]CC(=O)OC(F)(F)F | 350 |
| C-C | [CH2]C(=O)SC + [CH2]C(=O)OC(F)(F)F | 342 |
| C-S | [CH3] + O=C([S])CCC(=O)OC(F)(F)F | 328 |
| C-S | C[S] + O=[C]CCC(=O)OC(F)(F)F | 320 |

**CSC(=O)CCC(=O)S(C)(=O)=O**

| bond | radicals formed | bond dissociation enthalpy (kJ/mol) |
| --- | --- | --- |
| C-H | [CH2]S(=O)(=O)C(=O)CCC(=O)SC + [H] | 440 |
| C-H | [CH2]SC(=O)CCC(=O)S(C)(=O)=O + [H] | 401 |
| C-H | CSC(=O)[CH]CC(=O)S(C)(=O)=O + [H] | 393 |
| C-H | CSC(=O)C[CH]C(=O)S(C)(=O)=O + [H] | 390 |
| C-C | CS[C]=O + [CH2]CC(=O)S(C)(=O)=O | 349 |
| C-C | [CH2]C(=O)SC + [CH2]C(=O)S(C)(=O)=O | 334 |
| C-S | [CH3] + CS(=O)(=O)C(=O)CCC(=O)[S] | 327 |
| C-S | C[S] + CS(=O)(=O)C(=O)CC[C]=O | 319 |
| C-S | CSC(=O)CCC(=O)[S](=O)=O + [CH3] | 290 |
| C-S | CSC(=O)CC[C]=O + C[S](=O)=O | 250 |

**CSC(=O)CCC=O**

| bond | radicals formed | bond dissociation enthalpy (kJ/mol) |
| --- | --- | --- |
| C-H | [CH2]SC(=O)CCC=O + [H] | 401 |
| C-H | CSC(=O)[CH]CC=O + [H] | 392 |
| C-H | CSC(=O)C[CH]C=O + [H] | 385 |
| C-H | CSC(=O)CC[C]=O + [H] | 377 |
| C-C | [CH2]CC(=O)SC + [CH]=O | 354 |
| C-C | CS[C]=O + [CH2]CC=O | 349 |
| C-C | [CH2]C(=O)SC + [CH2]C=O | 330 |
| C-S | [CH3] + O=CCCC(=O)[S] | 326 |
| C-S | C[S] + O=[C]CCC=O | 317 |

**C[Si](C)(C)C(=O)CCC(=O)C1CCC1**

| bond | radicals formed | bond dissociation enthalpy (kJ/mol) |
| --- | --- | --- |
| C-H | [CH2][Si](C)(C)C(=O)CCC(=O)C1CCC1 + [H] | 421 |
| C-H | C[Si](C)(C)C(=O)CCC(=O)C1[CH]CC1 + [H] | 421 |
| C-H | C[Si](C)(C)C(=O)CCC(=O)C1C[CH]C1 + [H] | 418 |
| C-H | C[Si](C)(C)C(=O)[CH]CC(=O)C1CCC1 + [H] | 388 |
| C-H | C[Si](C)(C)C(=O)C[CH]C(=O)C1CCC1 + [H] | 385 |
| C-H | C[Si](C)(C)C(=O)CCC(=O)[C]1CCC1 + [H] | 379 |
| C-Si | [CH3] + C[Si](C)C(=O)CCC(=O)C1CCC1 | 375 |
| C-C | C[Si](C)(C)C(=O)CC[C]=O + [CH]1CCC1 | 364 |
| C-C | [CH2]CC(=O)[Si](C)(C)C + O=[C]C1CCC1 | 361 |
| C-C | [CH2]C(=O)[Si](C)(C)C + [CH2]C(=O)C1CCC1 | 334 |
| C-Si | C[Si](C)C + O=[C]CCC(=O)C1CCC1 | 325 |
| C-C | C[Si](C)(C)[C]=O + [CH2]CC(=O)C1CCC1 | 322 |

**C[Si](C)(C)C(=O)CCC(=O)OC(F)(F)F**

| bond | radicals formed | bond dissociation enthalpy (kJ/mol) |
| --- | --- | --- |
| C-F | C[Si](C)(C)C(=O)CCC(=O)O[C](F)F + [F] | 532 |
| C-O | C[Si](C)(C)C(=O)CC[C]=O + [O]C(F)(F)F | 438 |
| C-H | [CH2][Si](C)(C)C(=O)CCC(=O)OC(F)(F)F + [H] | 423 |
| C-O | C[Si](C)(C)C(=O)CCC([O])=O + F[C](F)F | 417 |
| C-C | [CH2]CC(=O)[Si](C)(C)C + O=[C]OC(F)(F)F | 401 |
| C-H | C[Si](C)(C)C(=O)C[CH]C(=O)OC(F)(F)F + [H] | 392 |
| C-H | C[Si](C)(C)C(=O)[CH]CC(=O)OC(F)(F)F + [H] | 388 |
| C-Si | [CH3] + C[Si](C)C(=O)CCC(=O)OC(F)(F)F | 377 |
| C-C | [CH2]C(=O)[Si](C)(C)C + [CH2]C(=O)OC(F)(F)F | 338 |
| C-Si | C[Si](C)C + O=[C]CCC(=O)OC(F)(F)F | 329 |
| C-C | C[Si](C)(C)[C]=O + [CH2]CC(=O)OC(F)(F)F | 319 |

**C[Si](C)(C)C(=O)CCC=O**

| bond | radicals formed | bond dissociation enthalpy (kJ/mol) |
| --- | --- | --- |
| C-H | [CH2][Si](C)(C)C(=O)CCC=O + [H] | 421 |
| C-H | C[Si](C)(C)C(=O)[CH]CC=O + [H] | 385 |
| C-H | C[Si](C)(C)C(=O)C[CH]C=O + [H] | 380 |
| C-H | C[Si](C)(C)C(=O)CC[C]=O + [H] | 378 |
| C-Si | [CH3] + C[Si](C)C(=O)CCC=O | 375 |
| C-C | [CH2]CC(=O)[Si](C)(C)C + [CH]=O | 356 |
| C-Si | C[Si](C)C + O=[C]CCC=O | 325 |
| C-C | [CH2]C(=O)[Si](C)(C)C + [CH2]C=O | 324 |
| C-C | C[Si](C)(C)[C]=O + [CH2]CC=O | 318 |

**Cc1ccc(C(=O)CCC(=O)CC(=O)O)cc1**

| bond | radicals formed | bond dissociation enthalpy (kJ/mol) |
| --- | --- | --- |
| C-H | Cc1[c]cc(C(=O)CCC(=O)CC(=O)O)cc1 + [H] | 472 |
| C-H | Cc1c[c]c(C(=O)CCC(=O)CC(=O)O)cc1 + [H] | 470 |
| O-H | Cc1ccc(C(=O)CCC(=O)CC([O])=O)cc1 + [H] | 463 |
| C-O | Cc1ccc(C(=O)CCC(=O)C[C]=O)cc1 + [OH] | 458 |
| C-C | [CH3] + O=C(O)CC(=O)CCC(=O)c1cc[c]cc1 | 436 |
| C-C | Cc1cc[c]cc1 + O=[C]CCC(=O)CC(=O)O | 424 |
| C-H | Cc1ccc(C(=O)[CH]CC(=O)CC(=O)O)cc1 + [H] | 395 |
| C-H | Cc1ccc(C(=O)C[CH]C(=O)CC(=O)O)cc1 + [H] | 393 |
| C-H | Cc1ccc(C(=O)CCC(=O)[CH]C(=O)O)cc1 + [H] | 386 |
| C-H | [CH2]c1ccc(C(=O)CCC(=O)CC(=O)O)cc1 + [H] | 381 |
| C-C | [CH2]CC(=O)c1ccc(C)cc1 + O=[C]CC(=O)O | 370 |
| C-C | Cc1ccc([C]=O)cc1 + [CH2]CC(=O)CC(=O)O | 367 |
| C-C | [CH2]C(=O)CCC(=O)c1ccc(C)cc1 + O=[C]O | 364 |
| C-C | [CH2]C(=O)c1ccc(C)cc1 + [CH2]C(=O)CC(=O)O | 343 |
| C-C | Cc1ccc(C(=O)CC[C]=O)cc1 + [CH2]C(=O)O | 338 |

**N#CC(=O)CCC(=O)C(=O)O**

| bond | radicals formed | bond dissociation enthalpy (kJ/mol) |
| --- | --- | --- |
| C-O | N#CC(=O)CCC(=O)[C]=O + [OH] | 453 |
| C-C | [C]#N + O=[C]CCC(=O)C(=O)O | 443 |
| C-H | N#CC(=O)C[CH]C(=O)C(=O)O + [H] | 389 |
| C-H | N#CC(=O)[CH]CC(=O)C(=O)O + [H] | 387 |
| C-C | [CH2]CC(=O)C#N + O=[C]C(=O)O | 368 |
| C-C | N#C[C]=O + [CH2]CC(=O)C(=O)O | 366 |
| C-C | N#CC(=O)CC[C]=O + O=[C]O | 342 |
| C-C | [CH2]C(=O)C#N + [CH2]C(=O)C(=O)O | 320 |